**Enthalpies of isomers (computed, gas phase, 298.15 K, from a machine-learned potential, ±0.02 eV)**

C12H19N3O2

isomer: ΔH relative to the lowest isomer listed (eV)
- c1coc(NC[C@H]2CCC[C@H]3OCNC[C@H]23)n1: 0.000
- C[C@H]1N(/C=C/c2ccoc2)CNC[C@@]1(O)CN: 1.105
- ONc1ncoc1NC[C@H]1CCC[C@H]2CC[C@H]21: 2.314
- c1n[nH]nc1OC[C@]12CCCC[C@@H]1CCOC2: 0.894
- CC(=O)c1cc(C(C)C)nc(NN)c1CCO: 0.096
- CCO[C@H]1Cc2ccnnc2CC[C@]1(N)OC: 0.936

C7H10O

- C#C[C@H](O)CCC=C: 0.290
- C#CC[C@H](O)C(=C)C: 0.050
- C=C[C@H](O)CC#CC: 0.000

C10H21NO2

- CC(C)COC(=O)[C@H](N)C(C)(C)C: 0.405
- CC(=O)OCC[C@H](CN)CC(C)C: 0.612
- COC[C@H](C)C(=O)NCC(C)(C)C: 0.710
- CC(=O)OC[C@H](N)CCC(C)(C)C: 0.442
- CC(C)[C@H](N)C(=O)OCC(C)(C)C: 0.361
- CC(C)[C@]1(C)CN[C@@H](OCO)[C@H]1C: 1.229
- CC(C)(C)N[C@H](C(=O)O)C(C)(C)C: 0.159
- CC(C)COC(=O)NCC(C)(C)C: 0.000
- CC(C)CC[C@H](C[N+](=O)[O-])C(C)C: 3.343
- CN(CCCO)C(=O)CC(C)(C)C: 0.795
- COCC/C(=N\CC(C)(C)C)OC: 1.879
- CC(C)CNC(=O)OCC(C)(C)C: 0.014